**Reaction thermochemistry, computed (gas phase, 298.15 K, machine-learned potential, ±3 kJ/mol)**

| reaction | reaction enthalpy (kJ/mol) | Gibbs energy of reaction (kJ/mol) | log10 K |
| --- | --- | --- | --- |
| C=CCC(=O)C=C(O)C1CO1 + chlorine (ClCl) → C=CC(Cl)C(=O)C=C(O)C1CO1 + hydrogen chloride (Cl) | -113 | -110 | 19.2 |
| C=CCC(=O)C=C(O)C1CO1 + methane (C) → 1-butene (C=CCC) + O=CC=C(O)C1CO1 | 39 | 31 | -5.4 |
| C=CCC(=O)C=C(O)C1CO1 + water (O) → C=CCC(O)(O)C=C(O)C1CO1 | 8 | 57 | -9.9 |
| C=CCC(=O)C=C(O)C1CO1 + water (O) → C=CCC(=O)C(O)C(O)C1CO1 | 14 | 61 | -10.6 |
| C=CCC(=O)C=CO + 1,3-butadiene (C=CC=C) → C=CCC(=O)C1CC=CCC1O | -120 | -60 | 10.4 |
| C=CCC(=O)C=CO + chlorine (ClCl) → C=CC(Cl)C(=O)C=CO + hydrogen chloride (Cl) | -113 | -110 | 19.2 |
| C=CCC(=O)C=CO + hydrogen bromide (Br) → CC(Br)CC(=O)C=CO | -50 | -7 | 1.2 |
| C=CCC(=O)C=CO + methanol (CO) → C=CCC(O)(C=CO)OC | -6 | 47 | -8.3 |
| C=CCC(O)=CC(=O)CN(C)C + hydrogen cyanide (C#N) → C=CCC(O)=CC(O)(C#N)CN(C)C | -7 | 41 | -7.2 |
| C=CCC(O)=CC(=O)CN(C)C + 1,3-butadiene (C=CC=C) → CN(C)CC(=O)C=C(O)CC1CC=CCC1 | -171 | -107 | 18.7 |
| C=CCC(O)=CC(=O)CN(C)C + hydrogen ([H][H]) → CCCC(O)=CC(=O)CN(C)C | -130 | -93 | 16.3 |
| C=CCC(O)=CC(=O)CN(C)C + hydroxylamine (NO) → C=CCC(O)=CC(CN(C)C)=NO + water (O) | -37 | -30 | 5.2 |